Computed positions (Å) and forces (kcal/mol/Å, ±0.2), distorted molecules. Atoms in the order of the SMILES, hydrogens last

# COC(=O)/C=C/Cc1ccccc1

Energy above the relaxed shape: 6.1 kcal/mol

25
positions, forces
C -0.519 4.444 -0.923 4.2 39.0 -25.6
O -0.486 3.061 -0.740 6.5 -6.9 12.1
C 0.539 2.651 0.046 -20.2 -44.5 -12.5
O 1.392 3.340 0.515 6.0 20.4 4.1
C 0.446 1.161 0.198 51.2 23.4 20.7
C 1.455 0.573 0.887 -53.7 -26.8 -19.2
C 1.516 -0.906 1.142 0.8 -16.0 8.6
C 0.412 -1.730 0.495 19.7 13.3 8.4
C 0.575 -2.212 -0.799 -8.0 -3.7 -7.3
C -0.462 -2.917 -1.402 -4.4 -13.0 -8.8
C -1.667 -3.168 -0.711 -7.1 -3.0 -15.2
C -1.830 -2.680 0.581 15.5 3.5 3.3
C -0.755 -1.977 1.185 -33.0 -11.8 -8.6
H 0.403 4.792 -1.446 -15.4 -5.9 6.9
H -0.569 4.991 0.015 -1.4 -3.5 2.7
H -1.404 4.692 -1.540 12.6 -7.2 8.7
H -0.319 0.651 -0.321 -15.5 -11.9 -5.1
H 2.206 1.153 1.332 20.7 21.4 10.3
H 1.522 -1.114 2.241 -1.0 7.9 -15.6
H 2.481 -1.286 0.789 -0.3 2.0 0.3
H 1.501 -2.026 -1.337 -3.9 -0.9 2.0
H -0.321 -3.325 -2.416 -3.5 7.1 13.9
H -2.495 -3.723 -1.215 20.3 12.1 11.7
H -2.765 -2.858 1.114 8.2 2.6 -1.5
H -0.887 -1.598 2.183 1.5 2.4 5.6

# COc1ccc([C@@H](NC(C)C)C(=O)O)cc1

Energy above the relaxed shape: 11.7 kcal/mol

33
positions, forces
C -5.470 0.587 0.073 23.0 22.1 23.6
O -4.398 1.298 0.751 -47.7 7.2 3.8
C -3.151 1.073 0.385 25.0 -25.0 -14.6
C -2.145 1.748 1.077 -16.8 15.2 3.2
C -0.832 1.560 0.741 3.7 12.5 15.1
C -0.464 0.668 -0.237 47.8 -9.3 -12.1
C 1.036 0.442 -0.513 -0.7 6.5 1.6
N 1.485 -0.804 0.159 -6.9 13.3 16.5
C 2.803 -0.648 0.773 43.8 -40.2 -15.5
C 3.130 -1.891 1.632 -83.8 -4.0 -3.8
C 3.918 -0.504 -0.304 -22.7 -30.1 -10.2
C 1.293 0.310 -2.027 -12.6 4.9 -19.0
O 1.290 1.263 -2.777 4.6 -23.0 15.1
O 1.399 -0.984 -2.449 1.6 23.7 18.9
C -1.417 -0.047 -0.901 -28.8 -22.5 -33.4
C -2.788 0.158 -0.603 25.0 -2.1 -7.0
H -6.377 0.935 0.540 -3.5 1.6 2.0
H -5.474 0.817 -0.969 0.5 3.4 -17.1
H -5.338 -0.455 0.239 -0.4 -20.7 0.4
H -2.451 2.494 1.803 3.0 -4.4 0.7
H -0.073 2.129 1.254 2.7 1.9 1.8
H 1.626 1.334 -0.167 -13.4 -16.2 -5.2
H 0.823 -0.993 0.922 5.9 -0.2 -12.0
H 2.873 0.192 1.420 -6.3 25.2 12.8
H 2.291 -1.989 2.425 31.9 0.5 -24.0
H 3.064 -2.791 1.001 4.1 6.3 5.9
H 4.052 -1.842 2.123 31.6 4.7 14.1
H 3.742 0.365 -0.932 4.2 1.7 -2.2
H 3.917 -1.431 -0.960 -1.5 25.5 15.4
H 4.898 -0.449 0.152 1.7 4.7 3.9
H 1.437 -1.458 -1.581 0.0 -3.1 -8.1
H -1.138 -0.751 -1.747 -9.1 21.5 28.8
H -3.508 -0.377 -1.194 -6.0 -2.0 0.5